Bond dissociation enthalpies (computed, isolated molecules, 298.15 K, from a machine-learned potential, ±0.5 kcal/mol)

**N#Cc1cocc1CN**

bond,radicals formed,bond dissociation enthalpy (kcal/mol)
C-C,[C]#N + NCc1[c]coc1,141.3
C-C,N#Cc1[c]coc1 + [CH2]N,105.2
C-N,[CH2]c1cocc1C#N + [NH2],74.8
C-H,N#Cc1[c]occ1CN + [H],120.8
C-H,N#Cc1co[c]c1CN + [H],120.9
C-H,N#Cc1cocc1[CH]N + [H],82.1
N-H,N#Cc1cocc1C[NH] + [H],101.7

**N#Cc1cocc1CO**

bond,radicals formed,bond dissociation enthalpy (kcal/mol)
C-C,[C]#N + OCc1[c]coc1,140.7
C-C,N#Cc1[c]coc1 + [CH2]O,108.1
C-O,[CH2]c1cocc1C#N + [OH],81.9
C-H,N#Cc1[c]occ1CO + [H],121.0
C-H,N#Cc1co[c]c1CO + [H],121.4
C-H,N#Cc1cocc1[CH]O + [H],84.4
O-H,N#Cc1cocc1C[O] + [H],105.6

**N#Cc1cocc1N**

bond,radicals formed,bond dissociation enthalpy (kcal/mol)
C-C,[C]#N + Nc1[c]coc1,141.9
C-N,N#Cc1[c]coc1 + [NH2],110.0
C-H,N#Cc1[c]occ1N + [H],120.7
C-H,N#Cc1co[c]c1N + [H],121.7
N-H,N#Cc1cocc1[NH] + [H],89.2